# Calculated isomers (gas phase, 298.15 K)

## C10H10F3NO (±1 kJ/mol)

isomer: relative enthalpy (kJ/mol)
OC[C@H]1N[C@@H]1c1ccc(C(F)(F)F)cc1: 0
OC[C@H]1N[C@H]1c1ccc(C(F)(F)F)cc1: 1

## C10H20NO3PS (±1.1 kJ/mol)

CP(C)[C@H]1CC[C@@H](/C=N/O)C[C@@H]1S(C)(=O)=O: 0
CP(C)[C@H]1CC[C@@H](/C=N/O)C[C@H]1S(C)(=O)=O: 6
CP(C)[C@H]1CC[C@H](/C=N\O)C[C@H]1S(C)(=O)=O: 7
CP(C)[C@H]1CC[C@H](/C=N/O)C[C@@H]1S(C)(=O)=O: 7

## C9H8F2O2S (±1 kJ/mol)

O=C(/C=C/c1cccs1)OCC(F)F: 0
O=C(/C=C\c1cccs1)OCC(F)F: 18

## C10H13NO (±2 kJ/mol)

CC[C@H](C=O)c1ccc(N)cc1: 0
N[C@H](CC=O)Cc1ccccc1: 14
CC(C)[C@H]1Cc2ccncc2O1: 16
NCC/C(O)=C/c1ccccc1: 23

## C13H24F3N2O3P (±1.3 kJ/mol)

CN[C@]1(C(C)(C)C)O[C@H](N(C(C)=O)C(F)(F)F)[C@@H](P(C)C)O1: 0
CN[C@]1(C(C)(C)C)O[C@@H](N(C(C)=O)C(F)(F)F)[C@H](P(C)C)O1: 2
CN[C@@]1(C(C)(C)C)O[C@H](N(C(C)=O)C(F)(F)F)[C@H](P(C)C)O1: 14
CN[C@]1(C(C)(C)C)O[C@H](N(C(C)=O)C(F)(F)F)[C@H](P(C)C)O1: 22

## C5H10NO3P (±0.8 kJ/mol)

CP(C)C/C(O)=C/[N+](=O)[O-]: 0
CP(C)C/C(O)=C\[N+](=O)[O-]: 35

## C10H8O2S (±1 kJ/mol)

C#CCOC(=O)/C=C/c1cccs1: 0
C#CCOC(=O)/C=C\c1cccs1: 18

## C12H13NO2 (±1 kJ/mol)

O=C(O)C/C=C/[C@H]1C[C@@H]1c1ccncc1: 0
O=C(O)C/C=C\[C@H]1C[C@@H]1c1ccncc1: 0
O=C(O)C/C=C/[C@H]1C[C@H]1c1ccncc1: 1
O=C(O)C/C=C\[C@H]1C[C@H]1c1ccncc1: 4